Computed proton affinities of CN(C)C1=CCCC1CCl (gas phase, 298.15 K, machine-learned potential, ±0.5 kcal/mol):

ion formed	atom	proton affinity (kcal/mol)
C[NH+](C)C1=CCCC1CCl	N	226.1